Computed bonds broken and formed (isolated molecules, 298.15 K, bond dissociation enthalpies in kJ/mol, ±1.8 kJ/mol)

FCC1CS1 + BrBr (bromine) → FCBr + BrC1CS1
Broken: C-C in FCC1CS1 394, Br-Br in BrBr (bromine) 192
Formed: C-Br in FCBr 292, C-Br in BrC1CS1 289
ΔH = 586 - 581 = 5 kJ/mol